**Geometry and vibrations (calculated, isolated molecules, Å, at the energy minimum)**

**CN(C)c1ccc(N(C)c2c[nH]nn2)c(C(F)(F)F)c1, C12H14F3N5**

Harmonic vibrations (cm^-1): 27, 41, 45, 57, 58, 102, 120, 129, 140, 164, 177, 195, 226, 240, 260, 296, 305, 318, 337, 384, 408, 454, 470, 495, 514, 542, 563, 566, 609, 630, 659, 676, 683, 708, 742, 748, 774, 818, 840, 881, 883, 968, 985, 987, 1018, 1062, 1070, 1087, 1124, 1134, 1136, 1154, 1157, 1166, 1184, 1189, 1193, 1208, 1264, 1269, 1292, 1295, 1333, 1344, 1360, 1380, 1399, 1449, 1457, 1472, 1491, 1495, 1498, 1504, 1506, 1519, 1523, 1537, 1561, 1616, 1623, 1666, 2989, 2995, 3004, 3090, 3091, 3113, 3138, 3147, 3163, 3184, 3224, 3248, 3297, 3673
Zero-point energy: 164.9 kcal/mol
Entropy at 298.15 K (vibrations below 60 cm^-1 counted as 60): 588.1 J/(mol K)
Rotational constants (GHz): 0.516, 0.230, 0.186

34
C12H14F3N5
C -0.24 -3.65 2.10
N 0.53 -3.11 0.99
C 1.84 -3.68 0.79
C 0.35 -1.77 0.69
C -0.75 -1.04 1.16
C -0.94 0.28 0.80
C -0.04 0.95 -0.03
N -0.22 2.32 -0.37
C 0.09 3.28 0.68
C -1.35 2.59 -1.13
C -2.02 1.77 -2.02
N -2.99 2.58 -2.51
N -2.95 3.80 -1.97
N -1.96 3.81 -1.12
C 1.07 0.24 -0.49
C 2.06 0.91 -1.40
F 3.06 0.09 -1.74
F 1.49 1.32 -2.54
F 2.62 1.98 -0.83
C 1.27 -1.09 -0.14
H 0.00 -4.71 2.20
H -1.30 -3.58 1.90
H -0.02 -3.15 3.05
H 1.82 -4.72 1.09
H 2.11 -3.66 -0.27
H 2.62 -3.17 1.35
H -1.47 -1.51 1.82
H -1.80 0.82 1.17
H 0.10 4.28 0.25
H 1.08 3.04 1.07
H -0.64 3.25 1.49
H -1.88 0.76 -2.34
H -3.70 2.37 -3.19
H 2.14 -1.59 -0.51

**NS(=O)(=O)c1c(Nc2c[nH]nn2)ccc2c1NC2, C9H10N6O2S**

Harmonic vibrations (cm^-1): 6, 29, 42, 97, 105, 138, 166, 218, 244, 245, 275, 309, 335, 356, 372, 395, 457, 459, 500, 548, 574, 577, 591, 627, 632, 657, 673, 696, 705, 719, 742, 760, 811, 836, 854, 879, 914, 964, 978, 984, 1006, 1025, 1061, 1070, 1104, 1125, 1136, 1148, 1175, 1193, 1231, 1264, 1269, 1297, 1317, 1322, 1367, 1389, 1399, 1466, 1486, 1497, 1514, 1566, 1597, 1642, 1653, 1676, 3074, 3135, 3196, 3235, 3292, 3513, 3537, 3554, 3628, 3671
Zero-point energy: 130.5 kcal/mol
Entropy at 298.15 K (vibrations below 60 cm^-1 counted as 60): 517.7 J/(mol K)
Rotational constants (GHz): 0.662, 0.271, 0.203

28
C9H10N6O2S
N 1.43 -0.74 3.00
S 0.89 0.61 2.26
O 1.89 1.60 2.47
O -0.45 0.80 2.74
C 0.84 0.29 0.55
C -0.28 -0.14 -0.22
N -1.49 -0.32 0.44
C -2.73 -0.46 -0.17
C -3.92 0.10 0.23
N -4.82 -0.42 -0.63
N -4.25 -1.23 -1.53
N -2.97 -1.27 -1.24
C -0.13 -0.39 -1.59
C 1.09 -0.22 -2.26
C 2.16 0.20 -1.51
C 2.03 0.42 -0.15
N 3.39 0.67 0.09
C 3.62 0.60 -1.40
H 0.80 -1.52 2.89
H 2.38 -0.96 2.73
H -1.53 0.10 1.35
H -4.18 0.78 1.02
H -5.81 -0.27 -0.68
H -0.99 -0.74 -2.14
H 1.14 -0.42 -3.32
H 3.64 1.51 0.59
H 4.37 -0.15 -1.67
H 3.87 1.56 -1.84

**C=C[C@@H](O/C=C\C(F)F)[S@](C)=O, C7H10F2O2S**

Harmonic vibrations (cm^-1): 20, 25, 48, 79, 88, 101, 187, 191, 221, 247, 276, 287, 335, 348, 435, 473, 538, 549, 567, 621, 688, 712, 760, 784, 937, 948, 960, 963, 978, 999, 1019, 1073, 1079, 1103, 1129, 1176, 1184, 1239, 1264, 1322, 1332, 1367, 1382, 1386, 1452, 1455, 1466, 1476, 1691, 1729, 3023, 3053, 3124, 3162, 3164, 3167, 3178, 3207, 3230, 3261
Zero-point energy: 103.3 kcal/mol
Entropy at 298.15 K (vibrations below 60 cm^-1 counted as 60): 491.7 J/(mol K)
Rotational constants (GHz): 1.189, 0.452, 0.390

22
C7H10F2O2S
C 0.83 2.38 -1.13
C -0.42 2.26 -0.66
C -1.05 0.96 -0.30
O -0.18 -0.11 -0.53
C -0.75 -1.35 -0.60
C 0.01 -2.44 -0.74
C 1.49 -2.40 -0.79
F 1.94 -2.99 -1.93
F 2.02 -3.11 0.24
S -1.63 1.03 1.47
C -0.01 0.87 2.22
O -2.34 -0.26 1.70
H 1.23 3.35 -1.37
H 1.45 1.51 -1.28
H -1.04 3.13 -0.52
H -2.00 0.82 -0.84
H -1.82 -1.38 -0.53
H -0.47 -3.40 -0.80
H 1.90 -1.39 -0.75
H 0.60 1.72 1.94
H -0.18 0.87 3.29
H 0.43 -0.06 1.90

**C=C[C@@H]1CC[C@@](Cl)(C(=O)OC)[C@@]1(S)C=O, C10H13ClO3S**

Harmonic vibrations (cm^-1): 43, 63, 74, 107, 120, 139, 159, 169, 179, 198, 219, 249, 253, 292, 312, 339, 346, 361, 366, 392, 434, 457, 512, 596, 652, 705, 724, 791, 820, 843, 891, 909, 941, 944, 960, 990, 1014, 1017, 1026, 1067, 1081, 1089, 1139, 1156, 1186, 1188, 1223, 1237, 1242, 1299, 1319, 1323, 1339, 1351, 1355, 1404, 1463, 1479, 1492, 1496, 1506, 1507, 1690, 1760, 1787, 2680, 2961, 3031, 3069, 3070, 3083, 3121, 3143, 3147, 3155, 3166, 3186, 3238
Zero-point energy: 135.6 kcal/mol
Entropy at 298.15 K (vibrations below 60 cm^-1 counted as 60): 527.5 J/(mol K)
Rotational constants (GHz): 0.817, 0.394, 0.376

28
C10H13ClO3S
C 3.41 -0.52 2.23
C 2.65 -0.04 1.25
C 1.46 -0.76 0.70
C 1.58 -1.00 -0.83
C 0.24 -0.58 -1.44
C -0.24 0.54 -0.53
Cl 0.73 2.02 -0.88
C -1.68 0.98 -0.69
O -2.30 1.60 0.15
O -2.16 0.65 -1.88
C -3.52 1.05 -2.10
C 0.10 -0.01 0.87
S 0.16 1.17 2.26
C -0.94 -1.04 1.28
O -1.93 -1.32 0.65
H 3.19 -1.46 2.70
H 4.28 0.03 2.59
H 2.88 0.92 0.79
H 1.38 -1.71 1.24
H 1.82 -2.04 -1.05
H 2.38 -0.38 -1.22
H 0.32 -0.25 -2.47
H -0.49 -1.38 -1.39
H -3.76 0.74 -3.11
H -3.62 2.13 -1.99
H -4.17 0.56 -1.38
H -1.07 1.66 2.02
H -0.70 -1.54 2.24

**C=C[C@@H]1CC[C@](Cl)(C(=O)OC)[C@@]1(S)C=O, C10H13ClO3S**

Harmonic vibrations (cm^-1): 46, 70, 73, 88, 101, 118, 141, 159, 170, 183, 201, 228, 246, 266, 291, 304, 323, 351, 359, 392, 424, 500, 546, 625, 653, 670, 714, 770, 781, 807, 873, 919, 933, 940, 974, 988, 1019, 1027, 1039, 1054, 1059, 1114, 1153, 1172, 1185, 1204, 1224, 1233, 1275, 1296, 1320, 1322, 1338, 1357, 1377, 1409, 1460, 1480, 1483, 1498, 1506, 1509, 1691, 1767, 1783, 2697, 2996, 3047, 3070, 3076, 3086, 3122, 3147, 3155, 3156, 3174, 3189, 3243
Zero-point energy: 135.4 kcal/mol
Entropy at 298.15 K (vibrations below 60 cm^-1 counted as 60): 538.0 J/(mol K)
Rotational constants (GHz): 0.781, 0.375, 0.368

28
C10H13ClO3S
C 0.49 -0.11 3.92
C 0.63 -0.86 2.83
C 0.96 -0.35 1.46
C 0.98 1.17 1.27
C 0.50 1.45 -0.17
C 0.33 0.08 -0.82
Cl 1.91 -0.45 -1.55
C -0.63 0.02 -2.00
O -1.30 -0.93 -2.29
O -0.61 1.16 -2.69
C -1.43 1.16 -3.87
C 0.01 -0.87 0.35
S -1.71 -0.65 0.92
C 0.19 -2.35 0.04
O 0.95 -3.06 0.65
H 0.28 -0.58 4.88
H 0.60 0.96 3.91
H 0.53 -1.94 2.91
H 1.93 -0.76 1.19
H 1.97 1.57 1.45
H 0.30 1.65 1.97
H -0.47 1.94 -0.16
H 1.18 2.07 -0.75
H -2.47 0.99 -3.60
H -1.30 2.13 -4.31
H -1.10 0.37 -4.54
H -2.28 -1.07 -0.22
H -0.45 -2.73 -0.77

**C=C[C@@H]1CC[C@](Cl)(C(=O)OC)[C@]1(S)C=O, C10H13ClO3S**

Harmonic vibrations (cm^-1): 39, 55, 70, 73, 115, 128, 147, 168, 175, 184, 216, 242, 260, 278, 304, 330, 332, 353, 360, 375, 433, 478, 532, 580, 661, 694, 723, 782, 784, 843, 888, 912, 939, 951, 972, 995, 1002, 1023, 1030, 1049, 1084, 1120, 1149, 1158, 1184, 1186, 1225, 1237, 1275, 1295, 1317, 1326, 1334, 1353, 1359, 1404, 1467, 1479, 1487, 1497, 1507, 1509, 1691, 1754, 1785, 2688, 2985, 3058, 3064, 3069, 3099, 3116, 3138, 3149, 3154, 3154, 3186, 3240
Zero-point energy: 135.5 kcal/mol
Entropy at 298.15 K (vibrations below 60 cm^-1 counted as 60): 535.7 J/(mol K)
Rotational constants (GHz): 0.806, 0.382, 0.377

28
C10H13ClO3S
C -3.70 1.75 -0.42
C -2.36 1.78 -0.47
C -1.49 0.88 0.36
C -0.38 1.63 1.12
C 0.82 0.66 1.22
C 0.35 -0.65 0.59
Cl -0.42 -1.66 1.87
C 1.43 -1.54 0.00
O 1.23 -2.37 -0.85
O 2.61 -1.33 0.59
C 3.66 -2.16 0.10
C -0.71 -0.20 -0.44
S -1.86 -1.43 -1.09
C -0.01 0.42 -1.64
O 1.18 0.51 -1.76
H -4.29 2.42 -1.03
H -4.22 1.05 0.22
H -1.87 2.50 -1.11
H -2.12 0.34 1.06
H -0.74 1.94 2.10
H -0.09 2.53 0.58
H 1.16 0.50 2.24
H 1.66 1.03 0.64
H 3.41 -3.21 0.25
H 4.54 -1.89 0.67
H 3.82 -1.98 -0.96
H -0.91 -2.31 -1.42
H -0.71 0.78 -2.42